## Reaction enthalpies from bond strengths, calculated (gas phase, 298.15 K, bond dissociation enthalpies in kJ/mol, machine-learned potential, ±3 kJ/mol)

Nc1ccc2cc([N+](=O)[O-])oc2c1 + O (water) → NO (hydroxylamine) + O=[N+]([O-])c1cc2ccccc2o1: ΔH 196 kJ/mol
  broken: N-C in Nc1ccc2cc([N+](=O)[O-])oc2c1 440, O-H in O (water) 496
  formed: N-O in NO (hydroxylamine) 266, C-H in O=[N+]([O-])c1cc2ccccc2o1 474

O=C(O)c1cc2ccc(C(F)(F)F)cc2o1 + Br (hydrogen bromide) → FC(F)(F)c1ccc2cc(Br)oc2c1 + O=CO (formic acid): ΔH 59 kJ/mol
  broken: C-C in O=C(O)c1cc2ccc(C(F)(F)F)cc2o1 466, Br-H in Br (hydrogen bromide) 365
  formed: C-Br in FC(F)(F)c1ccc2cc(Br)oc2c1 360, C-H in O=CO (formic acid) 412

O=C(O)c1ccc2cc(C(F)(F)F)oc2c1 + N (ammonia) → Nc1cc2ccc(C(=O)O)cc2o1 + FC(F)F (fluoroform): ΔH 3 kJ/mol
  broken: C-C in O=C(O)c1ccc2cc(C(F)(F)F)oc2c1 477, N-H in N (ammonia) 449
  formed: C-N in Nc1cc2ccc(C(=O)O)cc2o1 477, C-H in FC(F)F (fluoroform) 446